Conformers (computed, gas phase, atoms numbered as in the SMILES, hydrogens last, machine-learned potential, ±0.4 kJ/mol)

**Fc1ccc(/C=C/C=C/[C@@H]2CO2)cc1**

conformer: shape | relative energy (kJ/mol)
- 1: C4-C5-C6-C7 5°; C6-C7-C8-C9 -180°; C8-C9-C10-C11 -153° | 0.0
- 2: C4-C5-C6-C7 171°; C6-C7-C8-C9 180°; C8-C9-C10-C11 66° | 2.5
- 3: C4-C5-C6-C7 14°; C6-C7-C8-C9 30°; C8-C9-C10-C11 68° | 15.5
- 4: C4-C5-C6-C7 6°; C6-C7-C8-C9 29°; C8-C9-C10-C11 -42° | 23.2

**Fc1ccc(/C=C/C=C\[C@@H]2CO2)cc1**

- 1: C4-C5-C6-C7 -176°; C6-C7-C8-C9 179°; C8-C9-C10-C11 -153° | 0.0
- 2: C4-C5-C6-C7 175°; C6-C7-C8-C9 -180°; C8-C9-C10-C11 76° | 2.7
- 3: C4-C5-C6-C7 1°; C6-C7-C8-C9 -178°; C8-C9-C10-C11 59° | 2.8
- 4: C4-C5-C6-C7 -162°; C6-C7-C8-C9 39°; C8-C9-C10-C11 -141° | 10.5
- 5: C4-C5-C6-C7 170°; C6-C7-C8-C9 -39°; C8-C9-C10-C11 -176° | 12.6

**CNc1ccc(C#CN2CCC[C@@H](C#N)CS2)cc1**

- 1: C1-N2-C3-C4 -17° | 0.0
- 2: C1-N2-C3-C4 -16° | 4.5
- 3: C1-N2-C3-C4 -16° | 9.9
- 4: C1-N2-C3-C4 165° | 10.0

**C=CC/C=C/C(=C)C=O**

- 1: C1-C2-C3-C4 -116°; C2-C3-C4-C5 13°; C4-C5-C6-C7 -178°; C5-C6-C8-O9 0° | 0.0
- 2: C1-C2-C3-C4 117°; C2-C3-C4-C5 117°; C4-C5-C6-C7 179°; C5-C6-C8-O9 0° | 0.2
- 3: C1-C2-C3-C4 -123°; C2-C3-C4-C5 120°; C4-C5-C6-C7 179°; C5-C6-C8-O9 0° | 1.1
- 4: C1-C2-C3-C4 -10°; C2-C3-C4-C5 118°; C4-C5-C6-C7 28°; C5-C6-C8-O9 -1° | 3.4
- 5: C1-C2-C3-C4 119°; C2-C3-C4-C5 -9°; C4-C5-C6-C7 30°; C5-C6-C8-O9 -1° | 3.8

**C=CC/C=C\C(=C)C=O**

- 1: C1-C2-C3-C4 -129°; C2-C3-C4-C5 105°; C4-C5-C6-C7 -40°; C5-C6-C8-O9 1° | 0.0
- 2: C1-C2-C3-C4 -119°; C2-C3-C4-C5 -139°; C4-C5-C6-C7 -37°; C5-C6-C8-O9 1° | 1.1
- 3: C1-C2-C3-C4 -16°; C2-C3-C4-C5 130°; C4-C5-C6-C7 42°; C5-C6-C8-O9 -2° | 2.4
- 4: C1-C2-C3-C4 117°; C2-C3-C4-C5 130°; C4-C5-C6-C7 -134°; C5-C6-C8-O9 1° | 6.6